Conformers, calculated (gas phase, atoms numbered as in the SMILES, hydrogens last, from a machine-learned potential, ±0.004 eV)

**CC(=O)N[C@@H]1CCc2ccc(CN)c(S)c2O1**

conformer	shape	ΔE (eV)
1	C1-C2-N4-C5 -173°; C2-N4-C5-C6 -154°; C10-C11-C12-N13 9°; C11-C12-N13-H31 -173°; C11-C14-S15-H33 -176°	0.000
2	C1-C2-N4-C5 -172°; C2-N4-C5-C6 -79°; C10-C11-C12-N13 101°; C11-C12-N13-H31 -56°; C11-C14-S15-H33 174°	0.006
3	C1-C2-N4-C5 180°; C2-N4-C5-C6 -99°; C10-C11-C12-N13 -102°; C11-C12-N13-H31 54°; C11-C14-S15-H33 176°	0.010
4	C1-C2-N4-C5 -172°; C2-N4-C5-C6 -79°; C10-C11-C12-N13 -102°; C11-C12-N13-H31 55°; C11-C14-S15-H33 180°	0.012
5	C1-C2-N4-C5 -174°; C2-N4-C5-C6 -75°; C10-C11-C12-N13 116°; C11-C12-N13-H31 -58°; C11-C14-S15-H33 25°	0.015

**C=Cc1cnc(CC)cn1**

conformer	shape	ΔE (eV)
1	C1-C2-C3-C4 180°; N5-C6-C7-C8 -71°	0.000
2	C1-C2-C3-C4 -14°; N5-C6-C7-C8 63°	0.039

**FC(F)(F)OCOC(=S)C[C@@H]1CO1**

conformer	shape	ΔE (eV)
1	F1-C2-O5-C6 172°; C2-O5-C6-O7 78°; O5-C6-O7-C8 79°; C6-O7-C8-S9 3°; O7-C8-C10-C11 81°	0.000
2	F1-C2-O5-C6 -49°; C2-O5-C6-O7 -73°; O5-C6-O7-C8 -79°; C6-O7-C8-S9 -3°; O7-C8-C10-C11 -73°	0.006
3	F1-C2-O5-C6 -180°; C2-O5-C6-O7 88°; O5-C6-O7-C8 175°; C6-O7-C8-S9 1°; O7-C8-C10-C11 76°	0.027
4	F1-C2-O5-C6 -63°; C2-O5-C6-O7 -89°; O5-C6-O7-C8 -179°; C6-O7-C8-S9 2°; O7-C8-C10-C11 60°	0.027
5	F1-C2-O5-C6 -56°; C2-O5-C6-O7 90°; O5-C6-O7-C8 178°; C6-O7-C8-S9 1°; O7-C8-C10-C11 60°	0.031